Bond strengths, calculated (isolated molecules, 298.15 K, ±2 kJ/mol):

**CC(=O)C1COC(S)C1**

bond: radicals formed; bond dissociation enthalpy (kJ/mol)
- C-C: [CH3] (methyl radical) + O=[C]C1COC(S)C1; 354.2
- C-C: C[C]=O (acetyl radical) + SC1C[CH]CO1; 338.1
- C-S: CC(=O)C1C[CH]OC1 + [SH] (sulfanyl radical); 299.9
- C-H: [CH2]C(=O)C1COC(S)C1 + [H] (hydrogen atom); 403.1
- C-H: CC(=O)[C]1COC(S)C1 + [H] (hydrogen atom); 370.4
- C-H: CC(=O)C1[CH]OC(S)C1 + [H] (hydrogen atom); 393.3
- C-H: CC(=O)C1CO[C](S)C1 + [H] (hydrogen atom); 387.9
- S-H: CC(=O)C1COC([S])C1 + [H] (hydrogen atom); 368.9
- C-H: CC(=O)C1[CH]C(S)OC1 + [H] (hydrogen atom); 409.3

**NC(=O)CNC(=O)c1cccc(C(N)=O)c1**

- C-N: [NH2] (amino radical) + NC(=O)c1cccc(C(=O)NC[C]=O)c1; 423.7
- C-C: N[C]=O + [CH2]NC(=O)c1cccc(C(N)=O)c1; 341.7
- C-N: [CH2]C(N)=O + [NH]C(=O)c1cccc(C(N)=O)c1; 389.3
- C-N: [NH]CC(N)=O + NC(=O)c1cccc([C]=O)c1; 402.6
- C-C: NC(=O)CN[C]=O + NC(=O)c1c[c]ccc1; 429.9
- C-C: NC(=O)CNC(=O)c1c[c]ccc1 + N[C]=O; 421.9
- C-N: NC(=O)CNC(=O)c1cccc([C]=O)c1 + [NH2] (amino radical); 413.7
- N-H: [NH]C(=O)CNC(=O)c1cccc(C(N)=O)c1 + [H] (hydrogen atom); 476.1
- C-H: NC(=O)[CH]NC(=O)c1cccc(C(N)=O)c1 + [H] (hydrogen atom); 352.6
- N-H: NC(=O)C[N]C(=O)c1cccc(C(N)=O)c1 + [H] (hydrogen atom); 449.0
- C-H: NC(=O)CNC(=O)c1[c]ccc(C(N)=O)c1 + [H] (hydrogen atom); 464.9
- C-H: NC(=O)CNC(=O)c1c[c]cc(C(N)=O)c1 + [H] (hydrogen atom); 473.7
- C-H: NC(=O)CNC(=O)c1cc[c]c(C(N)=O)c1 + [H] (hydrogen atom); 464.9
- N-H: [NH]C(=O)c1cccc(C(=O)NCC(N)=O)c1 + [H] (hydrogen atom); 463.5
- C-H: NC(=O)CNC(=O)c1[c]c(C(N)=O)ccc1 + [H] (hydrogen atom); 472.6